Reaction enthalpies from bond strengths (calculated, gas phase, 298.15 K, bond dissociation enthalpies in kJ/mol, ±1.9 kJ/mol):

CC(Br)C(C)(C)C + hydrogen sulfide (S) -> CC(C)(C)S + bromoethane (CCBr)
Broken: C-C in CC(Br)C(C)(C)C 355.8, S-H in hydrogen sulfide (S) 380.5
Formed: C-S in CC(C)(C)S 305.4, C-H in bromoethane (CCBr) 412.7
ΔH = 736.3 - 718.1 = 18.2 kJ/mol